Computed conformers (isolated molecules, atoms numbered as in the SMILES, hydrogens last, ±0.1 kcal/mol)

**CC[C@H]1CC[C@@H](C(F)(F)F)[C@H](CN)C1**

conformer	shape	ΔE (kcal/mol)
1	C1-C2-C3-C4 63°; C5-C6-C7-F8 64°; C6-C11-C12-N13 176°; C11-C12-N13-H29 -67°; C2 on C3 equatorial; C7 on C6 axial; C12 on C11 axial	0.00
2	C1-C2-C3-C4 174°; C5-C6-C7-F8 -175°; C6-C11-C12-N13 175°; C11-C12-N13-H29 64°; C2 on C3 equatorial; C7 on C6 axial; C12 on C11 axial	0.09
3	C1-C2-C3-C4 179°; C5-C6-C7-F8 66°; C6-C11-C12-N13 58°; C11-C12-N13-H29 63°	2.04
4	C1-C2-C3-C4 175°; C5-C6-C7-F8 -171°; C6-C11-C12-N13 -64°; C11-C12-N13-H29 -167°; C2 on C3 equatorial; C7 on C6 axial; C12 on C11 axial	2.47
5	C1-C2-C3-C4 60°; C5-C6-C7-F8 178°; C6-C11-C12-N13 169°; C11-C12-N13-H29 58°	2.81

**NS(=O)(=O)[C@H]1CC[C@H]1C#Cc1cccnn1**

conformer	shape	ΔE (kcal/mol)
1	H17-N1-S2-O3 -12°; N1-S2-C5-C6 -172°; hydrogen bond N1-H···N16 2.14 Å	0.00
2	H17-N1-S2-O3 13°; N1-S2-C5-C6 -40°; hydrogen bond N1-H···N16 2.14 Å	1.10
3	H17-N1-S2-O3 -9°; N1-S2-C5-C6 -157°; hydrogen bond N1-H···N16 2.16 Å	2.26
4	H17-N1-S2-O3 110°; N1-S2-C5-C6 -172°	3.29